Calculated enthalpies of isomers (isolated molecules, 298.15 K, ±0.5 kcal/mol)

C7H14N4OS:

isomer: ΔH relative to the lowest isomer listed (kcal/mol)
C[C@@H](NO)N[C@]1(C)SCCN1C#N: 28.0
CC(C)C[C@@H](CO)Sc1nn[nH]n1: 11.1
COc1nsnc1N(N)C(C)(C)C: 10.3
CCOCC(C)(C)Nc1nnsn1: 0.0

C7H8ClNO2:

O=N[C@@H](CCl)Cc1ccco1: 60.8
N#CC[C@@H](O)/C=C/C(=O)CCl: 18.1
N#CCC(=O)/C=C/[C@@H](O)CCl: 17.0
C=C[C@@H](CC#N)OC(=O)CCl: 11.5
COc1c(Cl)cnc(O)c1C: 0.0